## Electron affinities of radicals, calculated (gas phase, 298.15 K, machine-learned potential, ±2 kJ/mol)

| radical | anion | electron affinity (kJ/mol) |
| --- | --- | --- |
| [CH2]C(=O)CC1=NOCC1 | [CH2-]C(=O)CC1=NOCC1 | 222 |
| CC(=O)[CH]C1=NOCC1 | CC(=O)[CH-]C1=NOCC1 | 211 |
| CCC=CC(=O)[CH]Cl | CCC=CC(=O)[CH-]Cl | 199 |
| OCCC([S])=NO | OCCC([S-])=NO | 281 |